**Conformers, calculated (isolated molecules, atoms numbered as in the SMILES, hydrogens last, from a machine-learned potential, ±0.4 kJ/mol)**

NC(=O)[C@H](O)/C=C\C(F)F

| conformer | shape | relative energy (kJ/mol) |
| --- | --- | --- |
| 1 | H11-N1-C2-O3 -1°; N1-C2-C4-O5 -178°; C2-C4-O5-H14 1°; C2-C4-C6-C7 -106°; C6-C7-C8-F9 -169°; hydrogen bond O5-H···O3 1.93 Å | 0.0 |
| 2 | H11-N1-C2-O3 -177°; N1-C2-C4-O5 -176°; C2-C4-O5-H14 -2°; C2-C4-C6-C7 -108°; C6-C7-C8-F9 60°; hydrogen bond O5-H···O3 1.94 Å | 6.2 |
| 3 | H11-N1-C2-O3 177°; N1-C2-C4-O5 1°; C2-C4-O5-H14 168°; C2-C4-C6-C7 131°; C6-C7-C8-F9 179° | 10.5 |
| 4 | H11-N1-C2-O3 -4°; N1-C2-C4-O5 -14°; C2-C4-O5-H14 173°; C2-C4-C6-C7 -150°; C6-C7-C8-F9 -55° | 12.9 |

CC(C)(Br)CC(F)(F)F

| conformer | shape | relative energy (kJ/mol) |
| --- | --- | --- |
| 1 | C1-C2-C5-C6 -64°; C2-C5-C6-F7 -61° | 0.0 |
| 2 | C1-C2-C5-C6 -44°; C2-C5-C6-F7 69° | 4.2 |

O=CC(CCl)CCl

| conformer | shape | relative energy (kJ/mol) |
| --- | --- | --- |
| 1 | O1-C2-C3-C4 -11°; C2-C3-C4-Cl5 173°; C2-C3-C6-Cl7 61° | 0.0 |
| 2 | O1-C2-C3-C4 0°; C2-C3-C4-Cl5 172°; C2-C3-C6-Cl7 -64° | 4.9 |
| 3 | O1-C2-C3-C4 -24°; C2-C3-C4-Cl5 -71°; C2-C3-C6-Cl7 -171° | 5.9 |
| 4 | O1-C2-C3-C4 -60°; C2-C3-C4-Cl5 -65°; C2-C3-C6-Cl7 65° | 9.0 |
| 5 | O1-C2-C3-C4 5°; C2-C3-C4-Cl5 77°; C2-C3-C6-Cl7 65° | 9.2 |

CO/C=N/COC

| conformer | shape | relative energy (kJ/mol) |
| --- | --- | --- |
| 1 | C1-O2-C3-N4 0°; C3-N4-C5-O6 -1°; N4-C5-O6-C7 -179° | 0.0 |
| 2 | C1-O2-C3-N4 -1°; C3-N4-C5-O6 -117°; N4-C5-O6-C7 -68° | 0.6 |
| 3 | C1-O2-C3-N4 0°; C3-N4-C5-O6 180°; N4-C5-O6-C7 180° | 15.8 |
| 4 | C1-O2-C3-N4 178°; C3-N4-C5-O6 0°; N4-C5-O6-C7 -179° | 21.5 |
| 5 | C1-O2-C3-N4 -179°; C3-N4-C5-O6 12°; N4-C5-O6-C7 83° | 23.0 |